**Conformers (calculated, isolated molecules, atoms numbered as in the SMILES, hydrogens last, from a machine-learned potential, ±0.004 eV)**

**CC(=O)O[C@H]1CC[C@@H](N(C)C)CC1**

conformer	shape	ΔE (eV)
1	C1-C2-O4-C5 -179°; C2-O4-C5-C6 82°; C7-C8-N9-C10 -162°; O4 on C5 axial; N9 on C8 equatorial	0.000
2	C1-C2-O4-C5 180°; C2-O4-C5-C6 159°; C7-C8-N9-C10 170°	0.211
3	C1-C2-O4-C5 -179°; C2-O4-C5-C6 158°; C7-C8-N9-C10 52°	0.228
4	C1-C2-O4-C5 180°; C2-O4-C5-C6 77°; C7-C8-N9-C10 180°	0.229
5	C1-C2-O4-C5 -179°; C2-O4-C5-C6 78°; C7-C8-N9-C10 -73°	0.229

**CC(=O)O[C@H]1CC[C@H](N(C)C)CC1**

conformer	shape	ΔE (eV)
1	C1-C2-O4-C5 179°; C2-O4-C5-C6 157°; C7-C8-N9-C10 -178°; O4 on C5 axial; N9 on C8 axial	0.000
2	C1-C2-O4-C5 179°; C2-O4-C5-C6 157°; C7-C8-N9-C10 -73°; O4 on C5 equatorial; N9 on C8 equatorial	0.010
3	C1-C2-O4-C5 -179°; C2-O4-C5-C6 82°; C7-C8-N9-C10 57°; O4 on C5 equatorial; N9 on C8 equatorial	0.011
4	C1-C2-O4-C5 -180°; C2-O4-C5-C6 -64°; C7-C8-N9-C10 58°; O4 on C5 equatorial; N9 on C8 equatorial	0.128
5	C1-C2-O4-C5 179°; C2-O4-C5-C6 81°; C7-C8-N9-C10 -78°; O4 on C5 axial; N9 on C8 axial	0.224

**CC(=O)O[C@H]1CC[C@@H]([S@@](C)=O)CC1**

conformer	shape	ΔE (eV)
1	C1-C2-O4-C5 -180°; C2-O4-C5-C6 158°; C7-C8-S9-C10 -166°; O4 on C5 axial; S9 on C8 equatorial	0.000
2	C1-C2-O4-C5 180°; C2-O4-C5-C6 160°; C7-C8-S9-C10 -60°; O4 on C5 axial; S9 on C8 equatorial	0.014
3	C1-C2-O4-C5 -180°; C2-O4-C5-C6 81°; C7-C8-S9-C10 69°; O4 on C5 axial; S9 on C8 equatorial	0.027
4	C1-C2-O4-C5 -179°; C2-O4-C5-C6 158°; C7-C8-S9-C10 -171°	0.189
5	C1-C2-O4-C5 -179°; C2-O4-C5-C6 77°; C7-C8-S9-C10 -171°	0.196

**CC(=O)O[C@H]1CC[C@H]([Si](C)(C)C)CC1**

conformer	shape	ΔE (eV)
1	C1-C2-O4-C5 179°; C2-O4-C5-C6 156°; C7-C8-Si9-C10 178°; O4 on C5 equatorial; Si9 on C8 equatorial	0.000
2	C1-C2-O4-C5 -180°; C2-O4-C5-C6 -64°; C7-C8-Si9-C10 58°; O4 on C5 equatorial; Si9 on C8 equatorial	0.116
3	C1-C2-O4-C5 179°; C2-O4-C5-C6 159°; C7-C8-Si9-C10 -176°	0.251
4	C1-C2-O4-C5 -179°; C2-O4-C5-C6 80°; C7-C8-Si9-C10 -176°	0.251
5	C1-C2-O4-C5 179°; C2-O4-C5-C6 158°; C7-C8-Si9-C10 169°	0.255

**CC(=O)OC1CCCCC1**

conformer	shape	ΔE (eV)
1	C1-C2-O4-C5 179°; C2-O4-C5-C6 -82°; O4 on C5 equatorial	0.000
2	C1-C2-O4-C5 -180°; C2-O4-C5-C6 82°; O4 on C5 axial	0.019
3	C1-C2-O4-C5 180°; C2-O4-C5-C6 64°; O4 on C5 equatorial	0.116
4	C1-C2-O4-C5 179°; C2-O4-C5-C6 81°	0.258
5	C1-C2-O4-C5 -180°; C2-O4-C5-C6 160°	0.267

**CC(C)(C)[C@H]1CC[C@@H](Br)CC1**

conformer	shape	ΔE (eV)
1	C1-C2-C5-C6 -63°; C2 on C5 equatorial; Br9 on C8 axial	0.000
2	C1-C2-C5-C6 -175°	0.239
3	C1-C2-C5-C6 -175°	0.244